**Effects of one substituent, computed (gas phase, 298.15 K, ±3 kJ/mol)**

Bond dissociation enthalpy:

substituent: molecule; product; bond dissociation enthalpy (kJ/mol)
methoxycarbonyl: COC(=O)c1cccc(C(=O)OCC(C)=O)c1; COC(=O)c1cc[c]c(C(=O)OCC(C)=O)c1 + [H]; 477.1
methylsulfonyl: CC(=O)COC(=O)c1cccc(S(C)(=O)=O)c1; CC(=O)COC(=O)c1[c]ccc(S(C)(=O)=O)c1 + [H]; 479.3
formyl: CC(=O)COC(=O)c1cccc(C=O)c1; CC(=O)COC(=O)c1[c]ccc(C=O)c1 + [H]; 476.9
ethyl: CCc1cccc(C(=O)OCC(C)=O)c1; CCc1cc[c]c(C(=O)OCC(C)=O)c1 + [H]; 476.6
methyl: CC(=O)COC(=O)c1cccc(C)c1; CC(=O)COC(=O)c1[c]ccc(C)c1 + [H]; 476.8
bromo: CC(=O)COC(=O)c1cccc(Br)c1; CC(=O)COC(=O)c1[c]ccc(Br)c1 + [H]; 479.3
cyclopropyl: CC(=O)COC(=O)c1cccc(C2CC2)c1; CC(=O)COC(=O)c1[c]ccc(C2CC2)c1 + [H]; 477.2
hydroxymethyl: CC(=O)COC(=O)c1cccc(CO)c1; CC(=O)COC(=O)c1[c]ccc(CO)c1 + [H]; 477.0

methylthio: CSC(NC(=O)c1ccccc1)C1CC1; CSC(NC(=O)c1c[c]ccc1)C1CC1 + [H]; 471.9
acetyl: CC(=O)C(NC(=O)c1ccccc1)C1CC1; CC(=O)C(NC(=O)c1c[c]ccc1)C1CC1 + [H]; 471.6
acetamido: CC(=O)NC(NC(=O)c1ccccc1)C1CC1; CC(=O)NC(NC(=O)c1c[c]ccc1)C1CC1 + [H]; 471.8
cyano: N#CC(NC(=O)c1ccccc1)C1CC1; N#CC(NC(=O)c1c[c]ccc1)C1CC1 + [H]; 472.6
aminomethyl: NCC(NC(=O)c1ccccc1)C1CC1; NCC(NC(=O)c1c[c]ccc1)C1CC1 + [H]; 471.4
ethynyl: C#CC(NC(=O)c1ccccc1)C1CC1; C#CC(NC(=O)c1c[c]ccc1)C1CC1 + [H]; 471.8
hydroxymethyl: O=C(NC(CO)C1CC1)c1ccccc1; O=C(NC(CO)C1CC1)c1c[c]ccc1 + [H]; 472.3
methyl: CC(NC(=O)c1ccccc1)C1CC1; CC(NC(=O)c1c[c]ccc1)C1CC1 + [H]; 471.6

Hydrolysis of the C(=O)-N bond with O:

substituent: molecule; product; reaction enthalpy (kJ/mol)
aminomethyl: CN(C)C(CN)NC(=O)c1ccccc1; CN(C)C(N)CN + O=C(O)c1ccccc1; 26.1
methylthio: CSC(NC(=O)c1ccccc1)N(C)C; CSC(N)N(C)C + O=C(O)c1ccccc1; 16.8
mercapto: CN(C)C(S)NC(=O)c1ccccc1; CN(C)C(N)S + O=C(O)c1ccccc1; 6.9
nitro: CN(C)C(NC(=O)c1ccccc1)[N+](=O)[O-]; CN(C)C(N)[N+](=O)[O-] + O=C(O)c1ccccc1; 4.5
acetoxy: CC(=O)OC(NC(=O)c1ccccc1)N(C)C; CC(=O)OC(N)N(C)C + O=C(O)c1ccccc1; 3.6
hydroxymethyl: CN(C)C(CO)NC(=O)c1ccccc1; CN(C)C(N)CO + O=C(O)c1ccccc1; 20.3
cyclopropyl: CN(C)C(NC(=O)c1ccccc1)C1CC1; CN(C)C(N)C1CC1 + O=C(O)c1ccccc1; 21.6
isopropyl: CC(C)C(NC(=O)c1ccccc1)N(C)C; CC(C)C(N)N(C)C + O=C(O)c1ccccc1; 25.9